# Calculated proton affinities (isolated molecules, 298.15 K, from a machine-learned potential, ±0.02 eV)

## O=[N+]([O-])C1C=COC1

ion formed: atom, proton affinity (eV)
O=[N+]([O-])C1C=C[OH+]C1: O, 7.610

## OB(O)C1C=COC1

OB(O)C1C=C[OH+]C1: O, 8.315
OB([OH2+])C1C=COC1: O, 7.991

## OCC1C=COC1

OCC1C=C[OH+]C1: O, 8.494
[OH2+]CC1C=COC1: O, 8.376

## OCCC1C=COC1

OCCC1C=C[OH+]C1: O, 8.961